## Proton affinities, calculated (isolated molecules, 298.15 K, ±0.018 eV)

### OCN=CC(F)F

ion formed: atom | proton affinity (eV)
OC[NH+]=CC(F)F: N | 8.974
[OH2+]CN=CC(F)F: O | 7.833

### OCN=Cc1ccco1

OC[NH+]=Cc1ccco1: N | 9.931

### SC=NCCl

SC=[NH+]CCl: N | 9.238
[SH2+]C=NCCl: S | 7.745

### C#CC=NN

C#CC=[NH+]N: N | 8.979
C#CC=N[NH3+]: N | 8.779